Calculated positions (pm), a relaxed molecule. Atoms in no particular order

atom x y z
O1 -100.0 61.5 -340.3
C2 -209.9 -155.8 -107.8
C3 120.5 41.4 54.7
H4 61.4 147.0 -257.1
O5 -278.4 -36.3 -140.4
H6 247.6 135.3 343.6
H7 -87.2 54.4 13.4
H8 321.8 41.6 213.9
N9 128.8 109.1 174.7
H10 -54.6 208.0 167.8
C11 228.9 60.0 267.3
H12 -22.2 -253.1 -128.3
H13 25.6 206.9 325.2
H14 198.1 -32.9 316.7
H15 -200.1 -156.6 0.8
C16 4.1 147.6 236.6
C17 -9.9 62.7 -259.6
C18 16.8 -43.6 -155.2
C19 -72.5 -166.8 -172.3
C20 10.3 20.7 -19.5
H21 -269.1 -243.3 -136.0
H22 -56.0 60.6 266.1
H23 -84.0 -187.1 -279.0
H24 216.3 5.0 19.0
H25 -257.4 -14.2 -231.7
H26 121.2 -72.5 -172.7

Bonds of each atom but hydrogen, with their lengths:
O1: C17 121.0
C2: O5 141.5, H15 109.0, C19 152.2, H21 109.3
C3: N9 138.0, C20 134.5, H24 108.5
O5: C2 141.5, H25 96.3
N9: C3 138.0, C11 144.9, C16 144.4
C11: H6 108.8, H8 108.7, N9 144.9, H14 109.6
C16: N9 144.4, H10 108.8, H13 108.8, H22 109.8
C17: O1 121.0, H4 110.4, C18 151.4
C18: C17 151.4, C19 153.1, C20 150.3, H26 109.7
C19: C2 152.2, H12 109.2, C18 153.1, H23 109.2
C20: C3 134.5, H7 108.3, C18 150.3

Double bonds: O1=C17, C3=C20

C18 [C@H]: H26, C17, C19 anticlockwise seen from C20
C3=C20 E: N9 and C18 on opposite sides

SMILES: CN(C)/C=C/[C@H](C=O)CCO

Atoms in the order of the SMILES: C11, N9, C16, C3, C20, C18, C17, O1, C19, C2, O5